Computed bond lengths and angles (isolated molecules, atoms numbered as in the SMILES, hydrogens last)

O=C(N[C@@H]1CC[C@@H]2CCC[C@@H]2C1)[C@H]1Cc2scnc21

bond: length (Å)
O1=C2: 1.221
C2-N3: 1.352
N3-C4: 1.453
C4-C5: 1.525
C5-C6: 1.525
C6-C7: 1.526
C7-C8: 1.538
C8-C9: 1.547
C9-C10: 1.543
C10-C11: 1.528
C11-C12: 1.528
C2-C13: 1.515
C13-C14: 1.582
C14-C15: 1.524
C15:S16: 1.706
S16:C17: 1.747
C17:N18: 1.309
N18:C19: 1.365
C12-C4: 1.520
C19-C13: 1.515
C11-C7: 1.535
C19:C15: 1.350
N3-H20: 1.008
C4-H21: 1.093
C5-H22: 1.090
C5-H23: 1.094
C6-H24: 1.093
C6-H25: 1.092
C7-H26: 1.094
C8-H27: 1.089
C8-H28: 1.090
C9-H29: 1.088
C9-H30: 1.089
C10-H31: 1.090
C10-H32: 1.091
C11-H33: 1.093
C12-H34: 1.096
C12-H35: 1.092
C13-H36: 1.090
C14-H37: 1.087
C14-H38: 1.087
C17-H39: 1.079

angle: value (degrees)
O1-C2-N3: 123.7
O1-C2-C13: 121.6
N3-C2-C13: 114.7
C2-N3-C4: 121.8
N3-C4-C5: 111.4
N3-C4-C12: 109.8
C5-C4-C12: 110.5
C4-C5-C6: 110.7
C5-C6-C7: 112.6
C6-C7-C8: 115.4
C6-C7-C11: 113.8
C8-C7-C11: 103.7
C7-C8-C9: 105.8
C8-C9-C10: 105.8

O=C(N[C@@H]1CC[C@@H]2CCC[C@H]2C1)[C@@H]1Cc2scnc21

bond: length (Å)
O1=C2: 1.221
C2-N3: 1.351
N3-C4: 1.452
C4-C5: 1.527
C5-C6: 1.539
C6-C7: 1.530
C7-C8: 1.528
C8-C9: 1.549
C9-C10: 1.546
C10-C11: 1.525
C11-C12: 1.529
C2-C13: 1.514
C13-C14: 1.584
C14-C15: 1.523
C15:S16: 1.705
S16:C17: 1.747
C17:N18: 1.309
N18:C19: 1.365
C12-C4: 1.534
C19-C13: 1.515
C11-C7: 1.526
C19:C15: 1.350
N3-H20: 1.008
C4-H21: 1.091
C5-H22: 1.089
C5-H23: 1.093
C6-H24: 1.092
C6-H25: 1.091
C7-H26: 1.097
C8-H27: 1.092
C8-H28: 1.089
C9-H29: 1.089
C9-H30: 1.089
C10-H31: 1.090
C10-H32: 1.092
C11-H33: 1.097
C12-H34: 1.092
C12-H35: 1.094
C13-H36: 1.090
C14-H37: 1.087
C14-H38: 1.087
C17-H39: 1.079

angle: value (degrees)
O1-C2-N3: 123.6
O1-C2-C13: 121.3
N3-C2-C13: 115.0
C2-N3-C4: 122.0
N3-C4-C5: 112.3
N3-C4-C12: 109.5
C5-C4-C12: 111.1
C4-C5-C6: 110.5
C5-C6-C7: 111.2
C6-C7-C8: 117.1
C6-C7-C11: 111.5
C8-C7-C11: 103.0
C7-C8-C9: 105.2
C8-C9-C10: 105.9

N#Cc1ccc([C@H]2CC[C@@H](C#N)CC2)cc1

bond: length (Å)
N1#C2: 1.158
C2-C3: 1.434
C3:C4: 1.394
C4:C5: 1.388
C5:C6: 1.394
C6-C7: 1.507
C7-C8: 1.533
C8-C9: 1.524
C9-C10: 1.534
C10-C11: 1.469
C11#N12: 1.157
C10-C13: 1.534
C13-C14: 1.524
C6:C15: 1.398
C15:C16: 1.386
C16:C3: 1.397
C14-C7: 1.533
C4-H17: 1.080
C5-H18: 1.082
C7-H19: 1.096
C8-H20: 1.093
C8-H21: 1.091
C9-H22: 1.090
C9-H23: 1.093
C10-H24: 1.091
C13-H25: 1.093
C13-H26: 1.090
C14-H27: 1.093
C14-H28: 1.091
C15-H29: 1.082
C16-H30: 1.080

angle: value (degrees)
N1-C2-C3: 179.7
C2-C3-C4: 119.9
C2-C3-C16: 120.1
C4-C3-C16: 120.0
C3-C4-C5: 119.6
C4-C5-C6: 121.2
C5-C6-C7: 120.6
C5-C6-C15: 118.5
C7-C6-C15: 120.9
C6-C7-C8: 111.6
C6-C7-C14: 111.6
C8-C7-C14: 110.5
C7-C8-C9: 111.5
C8-C9-C10: 111.4